## Geometry, calculated (gas phase, Å, at the energy minimum)

37
C17H19N
C -2.14 -0.96 2.64
C 3.59 1.65 -2.99
H -3.18 -0.82 2.38
H -3.46 -0.20 0.46
H -0.23 -2.66 4.88
H 1.55 -1.43 3.66
C -0.86 -0.41 -1.80
C -2.61 0.17 -0.12
C 0.19 0.12 -0.84
H -0.42 -1.20 -2.42
H 4.45 2.03 -3.54
H -2.85 -1.27 -1.71
H -2.60 -2.33 4.22
H -1.77 -1.79 -0.43
H 2.40 3.40 -3.33
C -1.15 -0.27 1.93
H 2.59 -1.06 -1.22
H 0.45 2.53 -2.07
C -1.52 0.71 0.82
C 3.65 0.39 -2.40
H -2.96 1.00 -0.72
H -1.16 0.40 -2.47
N -0.42 1.17 -0.01
H 0.97 0.07 1.81
C -0.49 -1.99 4.06
C 2.44 2.42 -2.87
H 4.54 -0.21 -2.48
H -1.93 1.60 1.31
C -2.07 -0.93 -1.03
C 1.39 0.68 -1.57
C 1.34 1.94 -2.17
C 0.51 -1.31 3.38
H 0.54 -0.73 -0.24
H 0.29 1.63 0.55
C -1.81 -1.81 3.69
C 0.18 -0.46 2.33
C 2.55 -0.08 -1.69
SMILES: c1ccc([C@@H]2CCC[C@@H](c3ccccc3)N2)cc1